## Calculated isomers (gas phase, 298.15 K)

### C6H12OSi (±0.008 eV)

isomer	enthalpy above the lowest of these (eV)
COC/C=C\C=C/[SiH3]	0.157
COC/C=C\C=C\[SiH3]	0.081
COC/C=C/C=C\[SiH3]	0.066
COC/C=C/C=C/[SiH3]	0.000

### C13H20O (±0.01 eV)

isomer	enthalpy above the lowest of these (eV)
C=C[C@H](CC(C)=O)C[C@@H](C=C)C(=C)C	0.041
C=C[C@H](CC(C)=O)C[C@H](C=C)C(=C)C	0.000

### C9H16O (±0.009 eV)

isomer	enthalpy above the lowest of these (eV)
CCO[C@H]1C[C@@H]2CCC[C@H]21	0.972
CCO[C@H]1C[C@H]2CCC[C@@H]21	0.868
CCO[C@H]1C[C@H]2CCC[C@H]21	0.003
CCO[C@H]1C[C@@H]2CCC[C@@H]21	0.000

### C8H11NO2 (±0.02 eV)

isomer	enthalpy above the lowest of these (eV)
C#C[C@H](CCC=C)C[N+](=O)[O-]	5.242
C=C(C)/C=C/[C@H](C=O)C(N)=O	0.963
CCOc1ccc(CO)nc1	0.870
Nc1ccc(CC(O)O)cc1	0.000

### C10H14O3 (±0.01 eV)

isomer	enthalpy above the lowest of these (eV)
C=CCC(=O)/C=C\[C@H](O)CC(C)=O	0.010
C=CCC(=O)/C=C/[C@H](O)CC(C)=O	0.000

### C9H12F3NO2 (±0.011 eV)

isomer	enthalpy above the lowest of these (eV)
C=C[C@@H](C[C@@H](C=C)C(N)=O)OC(F)(F)F	0.023
C=C[C@H](C[C@@H](C=C)C(N)=O)OC(F)(F)F	0.000

### C7H7F3O4 (±0.03 eV)

isomer	enthalpy above the lowest of these (eV)
O=C(/C=C/OC(F)(F)F)OC[C@H]1CO1	2.168
C=CO[C@H](/C=C/C(=O)O)OC(F)(F)F	1.407
C=C[C@H](OC(=O)CC=O)OC(F)(F)F	1.184
CC(=O)[C@H]1COC(=O)[C@@H]1OC(F)(F)F	0.469
O=C(O)CCC(=O)C(=O)CC(F)(F)F	0.000

### C10H10O5 (±0.03 eV)

isomer	enthalpy above the lowest of these (eV)
COC(=O)/C=C/C(=O)OCc1ccco1	1.726
O=C(CO)OC(=O)COc1ccccc1	1.163
CC(=O)O[C@H]1COC(=O)[C@@H]1c1ccco1	0.928
O=C(O)CC(=O)[C@H](O)Oc1ccccc1	0.647
O=C(O)COC(=O)COc1ccccc1	0.630
COc1ccc(OC(=O)CC(=O)O)cc1	0.614
COc1cccc(C(=O)OCC(=O)O)c1	0.454
COc1ccc(C(C(=O)O)C(=O)O)cc1	0.205
O=C(O)C(COc1ccccc1)C(=O)O	0.154
O=C(O)COC(=O)OCc1ccccc1	0.118
O=C(O)C[C@H](Oc1ccccc1)C(=O)O	0.096
O=C(O)c1cccc(C(=O)OCCO)c1	0.000